Bond lengths and angles, computed (isolated molecules, atoms numbered as in the SMILES, hydrogens last)

C/N=C(\CNC(C)=O)c1ccc([N+](=O)[O-])cc1:

bond,length (Å)
C1-N2,1.454
N2=C3,1.276
C3-C4,1.516
C4-N5,1.448
N5-C6,1.362
C6-C7,1.506
C6=O8,1.219
C3-C9,1.490
C9:C10,1.397
C10:C11,1.390
C11:C12,1.384
C12-N13,1.468
N13=O14,1.223
N13-O15,1.222
C12:C16,1.388
C16:C17,1.385
C17:C9,1.399

angle,value (degrees)
C1-N2-C3,120.7
N2-C3-C4,125.3
N2-C3-C9,117.3
C4-C3-C9,117.3
C3-C4-N5,111.8
C4-N5-C6,122.4
N5-C6-C7,115.5
N5-C6-O8,122.2
C7-C6-O8,122.2
C3-C9-C10,121.5
C3-C9-C17,119.2
C10-C9-C17,119.4
C9-C10-C11,120.5
C10-C11-C12,118.6

N#CC[C@H](F)Br:

bond,length (Å)
N1#C2,1.155
C2-C3,1.464
C3-C4,1.516
C4-F5,1.357
C4-Br6,1.935

angle,value (degrees)
N1-C2-C3,178.9
C2-C3-C4,110.7
C3-C4-F5,109.7
C3-C4-Br6,109.4
F5-C4-Br6,109.0

c1coc(CCn2cccn2)c1:

bond,length (Å)
C1:C2,1.353
C2:O3,1.363
O3:C4,1.366
C4-C5,1.482
C5-C6,1.529
C6-N7,1.444
N7:C8,1.351
C8:C9,1.378
C9:C10,1.406
C10:N11,1.332
C4:C12,1.355
C12:C1,1.433
N11:N7,1.344

angle,value (degrees)
C2-C1-C12,106.0
C1-C2-O3,110.6
C2-O3-C4,106.9
O3-C4-C5,116.4
O3-C4-C12,110.0
C5-C4-C12,133.4
C4-C5-C6,111.9
C5-C6-N7,111.3
C6-N7-C8,127.7
C6-N7-N11,119.5
C8-N7-N11,112.5
N7-C8-C9,106.9
C8-C9-C10,104.3
C9-C10-N11,111.8

OCC[C@H]1C[C@H]2CCN[C@H]2[C@H](O)S1:

bond,length (Å)
O1-C2,1.422
C2-C3,1.514
C3-C4,1.526
C4-C5,1.519
C5-C6,1.529
C6-C7,1.530
C7-C8,1.550
C8-N9,1.478
N9-C10,1.461
C10-C11,1.515
C11-O12,1.413
C11-S13,1.809
S13-C4,1.820
C10-C6,1.534

angle,value (degrees)
O1-C2-C3,108.0
C2-C3-C4,113.5
C3-C4-C5,113.8
C3-C4-S13,106.4
C5-C4-S13,109.9
C4-C5-C6,113.9
C5-C6-C7,110.5
C5-C6-C10,113.6
C7-C6-C10,100.0
C6-C7-C8,104.0
C7-C8-N9,107.2
C8-N9-C10,105.6
N9-C10-C11,112.2
N9-C10-C6,105.7

OCC[C@H]1C[C@H]2CCN[C@H]2[C@@H](O)S1:

bond,length (Å)
O1-C2,1.414
C2-C3,1.524
C3-C4,1.535
C4-C5,1.527
C5-C6,1.521
C6-C7,1.541
C7-C8,1.521
C8-N9,1.464
N9-C10,1.468
C10-C11,1.528
C11-O12,1.415
C11-S13,1.797
S13-C4,1.834
C10-C6,1.550

angle,value (degrees)
O1-C2-C3,114.2
C2-C3-C4,117.0
C3-C4-C5,112.6
C3-C4-S13,111.5
C5-C4-S13,112.6
C4-C5-C6,114.2
C5-C6-C7,111.7
C5-C6-C10,114.1
C7-C6-C10,104.5
C6-C7-C8,104.5
C7-C8-N9,101.9
C8-N9-C10,106.0
N9-C10-C11,109.3
N9-C10-C6,104.3

OCC[C@H]1C[C@H]2CCN[C@@H]2[C@H](O)S1:

bond,length (Å)
O1-C2,1.417
C2-C3,1.523
C3-C4,1.524
C4-C5,1.526
C5-C6,1.514
C6-C7,1.523
C7-C8,1.537
C8-N9,1.486
N9-C10,1.464
C10-C11,1.521
C11-O12,1.407
C11-S13,1.806
S13-C4,1.825
C10-C6,1.521

angle,value (degrees)
O1-C2-C3,112.7
C2-C3-C4,114.2
C3-C4-C5,112.0
C3-C4-S13,108.4
C5-C4-S13,112.2
C4-C5-C6,110.4
C5-C6-C7,118.9
C5-C6-C10,112.6
C7-C6-C10,100.9
C6-C7-C8,102.4
C7-C8-N9,105.4
C8-N9-C10,107.6
N9-C10-C11,111.5
N9-C10-C6,102.0